**Calculated enthalpies of isomers of C14H14 (isolated molecules, 298.15 K, ±1 kJ/mol)**

| isomer | ΔH relative to the lowest isomer listed (kJ/mol) |
| --- | --- |
| C#CC/C=C/c1cccc(CC=C)c1 | 0.0 |
| C#CC/C=C\c1cccc(CC=C)c1 | 6.6 |